A distorted molecule, computed positions (Å), displacements from the relaxed shape (Å), forces (eV/Å, ±0.009) and work on the way back, half of force times distance (eV). Atoms in the order of the SMILES, hydrogens last

## CCC(=O)/C=C\CO

atom  x (Å)   y (Å)   z (Å)   dx (Å)  dy (Å)  dz (Å)  Fx (eV/Å)  Fy (eV/Å)  Fz (eV/Å)  work (eV)
C1    0.062   2.967   0.315   0.177   0.094   0.118   -10.849    0.307      -1.398     1.028
C2    -1.160  1.740   0.463   -0.251  0.141   0.059   7.339      0.628      7.114      0.667
C3    -0.010  0.146   0.084   0.091   -0.197  -0.100  -35.564    -4.817     11.117     1.700
O4    0.860   0.499   -0.174  -0.228  0.106   -0.083  37.293     11.470     -10.992    3.187
C5    -0.865  -0.858  0.318   -0.024  0.072   -0.003  3.392      -6.799     -2.032     0.282
C6    -0.444  -2.081  -0.141  -0.042  0.039   -0.025  10.844     14.120     -2.263     -0.076
C7    0.879   -2.386  -0.728  -0.044  -0.002  0.061   1.469      2.956      -2.671     0.117
O8    1.957   -2.149  0.137   -0.066  0.062   0.058   1.359      1.767      1.362      -0.049
H9    -0.681  3.886   0.294   0.064   0.141   -0.070  2.452      -1.342     0.292      0.026
H10   0.410   2.733   -0.585  0.128   -0.188  0.230   1.695      -0.291     -3.754     0.296
H11   0.702   2.820   1.015   -0.028  -0.098  0.135   3.834      -0.286     4.698      -0.277
H12   -1.737  1.467   -0.233  0.039   -0.087  0.029   -4.996     -0.820     -5.358     0.139
H13   -1.430  1.392   1.539   -0.111  -0.150  0.122   0.148      1.133      -1.879     0.208
H14   -1.792  -0.835  0.649   0.030   0.030   -0.125  -3.823     0.994      1.833      0.157
H15   -0.982  -2.698  0.003   0.077   0.274   -0.020  -12.259    -14.511    2.668      2.487
H16   1.117   -1.689  -1.665  0.103   0.047   0.001   -1.098     -1.116     1.496      0.082
H17   0.984   -3.358  -1.176  0.028   0.058   -0.049  -0.147     -0.619     0.503      0.032
H18   2.186   -1.148  0.255   0.112   0.109   0.034   -1.090     -2.776     -0.737     0.225

Sum of the work: 10.231 eV. Energy above the relaxed shape: 10.795 eV